## Computed tautomeric equilibria (isolated molecules, 298.15 K, ±0.5 kcal/mol)

| tautomer A | tautomer B | ΔH (A to B) (kcal/mol) | ΔG (A to B) (kcal/mol) |
| --- | --- | --- | --- |
| C=C(CN=O)c1ncnc2nnccc12 | C=C(C=NO)c1ncnc2nnccc12 | -16.4 | -16.4 |
| ClC#Cc1cnn[nH]1 | ClC#Cc1c[nH]nn1 | 0.2 | 0.2 |
| ClC#Cc1cn[nH]n1 | ClC#Cc1c[nH]nn1 | 3.4 | 3.4 |
| COc1ccc(C=CCC=N)cc1 | COc1ccc(C=CC=CN)cc1 | -4.0 | -3.8 |